Tree of single atoms of C and N, C5N6, computed:

Start (Å):
C -0.04 -0.02 -0.07
C 0.04 2.70 0.05
N 0.03 3.93 0.06
N -0.06 5.33 -0.04
N -0.15 6.58 -0.01
N -2.73 2.74 0.00
C -1.48 2.40 -0.02
C 1.37 2.32 0.06
N 2.88 2.83 -0.09
N -1.89 5.17 0.05
C 1.91 5.19 0.07

Relaxed: C5N3, N2 (nitrogen) and N
Energy released: 472 kcal/mol, ±2%